Enthalpies of isomers, calculated (isolated molecules, 298.15 K)

C6H12ClNO3 (±0.02 eV)

{"isomer": "CC(=O)N[C@H](O)[C@H](O)CCCl", "relative_enthalpy_ev": 0.000}
{"isomer": "COC(CCl)(CC(N)=O)OC", "relative_enthalpy_ev": 0.812}
{"isomer": "COC(CCl)(NC(C)=O)OC", "relative_enthalpy_ev": 0.835}
{"isomer": "CC(=O)NCOCOCCCl", "relative_enthalpy_ev": 0.930}

C10H20OS (±0.02 eV)

{"isomer": "CC(C)C(C)(C)[C@H]1SCC[C@@H]1O", "relative_enthalpy_ev": 0.000}
{"isomer": "CC(C)CC(=S)OCC(C)(C)C", "relative_enthalpy_ev": 0.047}
{"isomer": "CS[C@H]1CC[C@@](C)(CCO)[C@@H]1C", "relative_enthalpy_ev": 0.170}
{"isomer": "CCO[C@H]1CCC[C@H](S)[C@@H](C)C1", "relative_enthalpy_ev": 0.401}
{"isomer": "CCO[C@@H]1CCC[C@@H](S)CCC1", "relative_enthalpy_ev": 0.649}

C9H14BrN5OS (±0.012 eV)

{"isomer": "CN[C@H]1CS[C@H](NC(=O)Nc2c[nH]nc2Br)C1", "relative_enthalpy_ev": 0.000}
{"isomer": "CN[C@H]1CS[C@@H](NC(=O)Nc2c[nH]nc2Br)C1", "relative_enthalpy_ev": 0.042}

C5H9ClO2 (±0.008 eV)

{"isomer": "COC/C=C\\[C@H](O)Cl", "relative_enthalpy_ev": 0.000}
{"isomer": "COC/C=C/[C@H](O)Cl", "relative_enthalpy_ev": 0.048}

C11H9N3OS (±0.011 eV)

{"isomer": "NC(=O)c1cc(/C=N/c2ccccc2)ns1", "relative_enthalpy_ev": 0.000}
{"isomer": "NC(=O)c1cc(/C=N\\c2ccccc2)ns1", "relative_enthalpy_ev": 0.145}

C15H22N4O4S (±0.015 eV)

{"isomer": "CNc1onc([C@H](C)N[C@@H](N)S(C)(=O)=O)c1Oc1cccc(C)c1", "relative_enthalpy_ev": 0.000}
{"isomer": "CNc1onc([C@H](C)N[C@H](N)S(C)(=O)=O)c1Oc1cccc(C)c1", "relative_enthalpy_ev": 0.015}

C6H9NO (±0.016 eV)

{"isomer": "N#CC1CCOCC1", "relative_enthalpy_ev": 0.000}
{"isomer": "C=C[C@H]1C(=O)N[C@@H]1C", "relative_enthalpy_ev": 0.311}
{"isomer": "N#CC[C@H]1CC[C@@H]1O", "relative_enthalpy_ev": 0.474}
{"isomer": "OCC1C=CNC=C1", "relative_enthalpy_ev": 0.517}
{"isomer": "C#CC[C@H](C)C(N)=O", "relative_enthalpy_ev": 0.551}
{"isomer": "OCN1C=CC=CC1", "relative_enthalpy_ev": 0.729}
{"isomer": "CN(C)c1ccoc1", "relative_enthalpy_ev": 0.791}
{"isomer": "COCC/C=C\\C#N", "relative_enthalpy_ev": 0.827}
{"isomer": "CC(C)[C@H]1O[C@H]1C#N", "relative_enthalpy_ev": 0.907}
{"isomer": "C#C/C=C(/O)CCN", "relative_enthalpy_ev": 1.524}
{"isomer": "C#CCOC(=N)CC", "relative_enthalpy_ev": 1.628}
{"isomer": "C#CC/N=C/COC", "relative_enthalpy_ev": 2.675}

C13H17NO2 (±0.03 eV)

{"isomer": "CC(=O)c1ccc(C(C)(C)C)cc1C(N)=O", "relative_enthalpy_ev": 0.000}
{"isomer": "O=C(NCC1CC1)OCCc1ccccc1", "relative_enthalpy_ev": 1.074}